Computed acidities (gas phase, 298.15 K, ±1.9 kJ/mol)

O=CC1CC(Cc2ccccc2)CO1:

{"ion_formed": "O=C[C-]1CC(Cc2ccccc2)CO1", "atom": "C", "deprotonation_enthalpy_kj_per_mol": 1515}

O=CC1CC(Cl)CO1:

{"ion_formed": "O=C[C-]1CC(Cl)CO1", "atom": "C", "deprotonation_enthalpy_kj_per_mol": 1507}

O=CC1CC(O)CO1:

{"ion_formed": "O=CC1CC([O-])CO1", "atom": "O", "deprotonation_enthalpy_kj_per_mol": 1501}
{"ion_formed": "O=C[C-]1CC(O)CO1", "atom": "C", "deprotonation_enthalpy_kj_per_mol": 1513}